Calculated positions (Å), a relaxed molecule. Atoms in no particular order

Positions:
H1 -0.113 0.511 -2.133
H2 0.893 2.308 -1.197
O3 -2.031 1.073 2.862
C4 -0.424 -0.641 -0.421
H5 3.137 1.108 -1.272
H6 1.417 1.514 0.120
H7 -3.019 -0.608 3.357
C8 0.469 0.311 -1.227
H9 1.561 -1.437 -1.974
N10 -1.034 -0.088 0.643
N11 0.651 1.580 -0.540
H12 -1.429 -1.781 1.807
C13 1.720 -0.421 -1.639
C14 -1.914 -0.862 1.464
C15 2.946 0.096 -1.602
O16 -0.577 -1.806 -0.751
H17 -2.806 -1.187 0.919
H18 -0.890 0.890 0.839
H19 3.800 -0.489 -1.911
C20 -2.357 -0.071 2.659

Bonds of each atom but hydrogen, with their lengths:
O3: C20 1.207
C4: C8 1.534, N10 1.345, O16 1.220
C8: H1 1.095, C4 1.534, N11 1.454, C13 1.507
N10: C4 1.345, C14 1.431, H18 1.008
N11: H2 1.010, H6 1.013, C8 1.454
C13: C8 1.507, H9 1.082, C15 1.331
C14: N10 1.431, H12 1.094, H17 1.095, C20 1.500
C15: H5 1.081, C13 1.331, H19 1.080
O16: C4 1.220
C20: O3 1.207, H7 1.102, C14 1.500

Double bonds: O3=C20, C4=O16, C13=C15

C8 [C@H]: H1, N11, C4 anticlockwise seen from C13

SMILES: C=C[C@H](N)C(=O)NCC=O

Atoms in the order of the SMILES: C15, C13, C8, N11, C4, O16, N10, C14, C20, O3